Calculated positions (nm), relaxed positions (nm), forces (kJ/mol/nm, ±9) and work on the way back, half of force times distance (kJ/mol), distorted molecules. Atoms in the order of the SMILES, hydrogens last

CC(=S)OCP(C)C

19
positions, relaxed positions, forces, work
C -0.1149 -0.0244 0.2714 -0.1085 -0.0157 0.2690 2710 1094 -1230 14.9
C -0.1444 0.0482 0.1364 -0.1470 0.0499 0.1400 995 -2762 4177 3.9
S -0.2736 0.1278 0.1190 -0.2824 0.1377 0.1166 -4502 2995 -722 35.5
O -0.0548 0.0248 0.0506 -0.0534 0.0259 0.0480 1724 -388 -3627 5.7
C -0.0800 0.0817 -0.0851 -0.0709 0.0812 -0.0836 3410 2041 85 15.1
P 0.0730 0.0232 -0.1984 0.0624 0.0259 -0.1976 -5129 -840 -1908 25.3
C 0.2040 0.0650 -0.1034 0.2095 0.0646 -0.0949 4027 -1648 3934 28.1
C 0.0483 -0.1574 -0.1683 0.0519 -0.1552 -0.1707 7609 1780 -1852 17.9
H -0.2004 -0.0001 0.3428 -0.1868 -0.0029 0.3428 1436 -993 -855 11.2
H -0.0817 -0.1319 0.2370 -0.0900 -0.1217 0.2520 -1046 1724 1377 23.5
H -0.0104 0.0318 0.3013 -0.0159 0.0287 0.3054 -2414 -1475 -80 8.8
H -0.1718 0.0511 -0.1348 -0.1681 0.0503 -0.1227 -122 13 571 3.2
H -0.0690 0.2002 -0.0700 -0.0718 0.1901 -0.0767 -653 -2557 -567 15.7
H 0.3028 0.0187 -0.1334 0.2979 0.0240 -0.1440 -1100 538 -226 5.3
H 0.2182 0.1681 -0.0947 0.2217 0.1725 -0.0876 196 1643 -246 3.1
H 0.1969 0.0301 0.0037 0.2016 0.0223 0.0051 -184 203 -787 -1.8
H 0.0508 -0.1843 -0.0705 0.0555 -0.1812 -0.0649 459 -700 2862 8.0
H -0.0256 -0.2014 -0.2100 -0.0407 -0.1930 -0.2139 -5289 -2144 -2926 36.6
H 0.1427 -0.2142 -0.2327 0.1349 -0.2033 -0.2223 -2126 1478 2020 26.9

Sum of the work: 286.8 kJ/mol. Energy above the relaxed shape: 287.7 kJ/mol

NCO/C=C\C(F)(F)F

15
positions, relaxed positions, forces, work
N 0.2200 0.0571 0.1148 0.2206 0.0700 0.1113 -1831 5185 -2617 37.5
C 0.1563 0.1151 -0.0085 0.1572 0.1213 -0.0050 -1181 -766 1672 0.0
O 0.0457 0.0417 -0.0721 0.0486 0.0411 -0.0561 -1915 -594 1984 13.3
C -0.0864 0.0445 0.0126 -0.0663 0.0524 0.0118 7579 5446 -1026 98.1
C -0.1877 -0.0301 0.0021 -0.1658 -0.0359 0.0020 6665 -5055 -4840 87.9
C -0.1545 -0.1653 -0.0755 -0.1570 -0.1589 -0.0814 680 4260 -1288 16.6
F -0.2587 -0.2337 -0.0721 -0.2683 -0.2324 -0.0677 -3479 -3027 178 15.1
F -0.1457 -0.1117 -0.2023 -0.1435 -0.1326 -0.2121 784 -1256 -125 14.6
F -0.0514 -0.2488 -0.0544 -0.0539 -0.2374 -0.0473 -282 1395 285 9.3
H 0.1483 0.0843 0.1773 0.1588 0.0675 0.1911 -60 -1080 1623 20.0
H 0.2466 -0.0330 0.1019 0.2574 -0.0227 0.0957 272 -3125 20 -14.7
H 0.2216 0.1314 -0.0835 0.2280 0.1248 -0.0870 2407 -828 -2611 15.0
H 0.1363 0.2224 0.0025 0.1191 0.2214 0.0154 -1016 -205 1157 16.3
H -0.0584 0.1404 0.0613 -0.0767 0.1403 0.0750 -1666 -721 371 17.8
H -0.2578 -0.0245 0.0616 -0.2583 -0.0190 0.0545 -6957 370 5218 -15.8

Sum of the work: 331.0 kJ/mol. Energy above the relaxed shape: 350.0 kJ/mol

C#C[C@@H]1COC(=O)[C@H]1C=C

18
positions, relaxed positions, forces, work
C 0.1418 0.0814 0.2486 0.1359 0.0871 0.2493 3219 3956 14919 7.0
C 0.1265 0.0516 0.1442 0.1062 0.0625 0.1352 -4873 -3599 -15683 100.4
C 0.0638 0.0335 0.0083 0.0696 0.0351 -0.0030 4381 -1595 -3200 29.5
C 0.0837 0.1576 -0.0931 0.0865 0.1566 -0.0948 2646 -1083 -291 4.5
O -0.0006 0.1404 -0.2032 -0.0002 0.1317 -0.2061 -1631 -1521 45 6.2
C -0.1002 0.0466 -0.1684 -0.0986 0.0454 -0.1707 5215 2538 3081 -0.9
O -0.1829 0.0132 -0.2369 -0.1863 0.0134 -0.2450 -4771 -1688 -4285 25.3
C -0.0773 -0.0001 -0.0289 -0.0775 0.0009 -0.0264 207 -894 2793 3.0
C -0.1217 -0.1417 -0.0063 -0.1208 -0.1405 -0.0039 3238 -372 713 2.1
C -0.0491 -0.2426 0.0483 -0.0504 -0.2314 0.0632 1393 1638 2374 26.0
H 0.1727 0.1064 0.3487 0.1621 0.1078 0.3501 -307 -130 -514 1.2
H 0.1312 -0.0638 -0.0476 0.1305 -0.0470 -0.0415 -1619 2650 1449 27.2
H 0.1865 0.1725 -0.1386 0.1874 0.1683 -0.1327 -862 -686 887 3.7
H 0.0618 0.2503 -0.0517 0.0550 0.2481 -0.0446 -625 1523 1355 5.3
H -0.1389 0.0570 0.0386 -0.1396 0.0679 0.0343 -709 662 46 3.8
H -0.2116 -0.1577 -0.0503 -0.2167 -0.1661 -0.0472 -2562 -896 -1099 8.6
H -0.0973 -0.3405 0.0636 -0.0880 -0.3318 0.0754 580 511 -184 3.8
H 0.0541 -0.2147 0.1192 0.0451 -0.2084 0.1084 -2920 -1014 -2403 22.9

Sum of the work: 279.6 kJ/mol. Energy above the relaxed shape: 290.6 kJ/mol

CC#CCC(=O)O[C@@H](C)CC

25
positions, relaxed positions, forces, work
C 0.3715 0.1697 0.0393 0.3694 0.1709 0.0381 -2079 142 -1861 3.4
C 0.2838 0.0615 0.0775 0.2889 0.0542 0.0724 -1414 -3177 285 7.3
C 0.2172 -0.0394 0.1027 0.2221 -0.0421 0.1007 1723 2751 -929 1.4
C 0.1379 -0.1555 0.1299 0.1408 -0.1593 0.1323 1353 -2515 1845 9.0
C 0.0198 -0.1769 0.0445 0.0195 -0.1720 0.0422 -1826 2863 -974 8.4
O -0.0018 -0.2709 -0.0245 -0.0074 -0.2707 -0.0213 -264 -794 -100 0.5
O -0.0601 -0.0581 0.0417 -0.0536 -0.0603 0.0443 1931 -1791 1513 10.2
C -0.1772 -0.0558 -0.0372 -0.1700 -0.0571 -0.0417 2310 -1857 -3222 16.8
C -0.2916 -0.1168 0.0355 -0.2869 -0.1211 0.0300 738 -4829 -6164 29.1
C -0.1873 0.0876 -0.0813 -0.1927 0.0889 -0.0750 -4799 -860 3084 22.1
C -0.0777 0.1489 -0.1457 -0.0762 0.1512 -0.1505 3294 1104 -3989 13.3
H 0.3154 0.2303 -0.0372 0.3183 0.2324 -0.0358 647 -282 720 1.1
H 0.3839 0.2255 0.1253 0.3881 0.2321 0.1261 769 1509 1422 7.2
H 0.4623 0.1383 -0.0060 0.4654 0.1407 -0.0035 783 -360 -111 0.6
H 0.1123 -0.1556 0.2377 0.1052 -0.1531 0.2353 -372 160 -508 2.1
H 0.1988 -0.2539 0.1233 0.1985 -0.2508 0.1218 -682 1600 -213 2.7
H -0.1464 -0.1219 -0.1311 -0.1456 -0.1137 -0.1317 -1004 1110 1497 3.7
H -0.2671 -0.2257 0.0566 -0.2649 -0.2246 0.0546 -268 1349 0 0.4
H -0.3786 -0.1198 -0.0341 -0.3751 -0.1189 -0.0340 382 129 601 0.8
H -0.3102 -0.0666 0.1135 -0.3092 -0.0662 0.1214 -1585 3430 5854 23.0
H -0.2077 0.1402 0.0161 -0.2111 0.1430 0.0179 87 -82 -667 -0.9
H -0.2893 0.0922 -0.1333 -0.2842 0.0955 -0.1344 1469 308 133 4.2
H 0.0229 0.1451 -0.0994 0.0152 0.1454 -0.0916 -835 -168 405 4.8
H -0.0560 0.1001 -0.2493 -0.0589 0.0996 -0.2449 -502 798 1395 3.6
H -0.0988 0.2559 -0.1650 -0.0959 0.2560 -0.1728 148 -537 -19 0.3

Sum of the work: 175.1 kJ/mol. Energy above the relaxed shape: 169.8 kJ/mol

C=C[C@H](C[C@H](C=C)C(C)=O)[N+](=O)[O-]

26
positions, relaxed positions, forces, work
C 0.1651 0.3505 -0.0708 0.1651 0.3505 -0.0708 11 -9 3 0.0
C 0.1815 0.2328 -0.0111 0.1815 0.2328 -0.0111 3 8 5 0.0
C 0.1004 0.1125 -0.0468 0.1004 0.1125 -0.0468 -8 -14 -7 0.0
C 0.0257 0.0549 0.0726 0.0257 0.0549 0.0726 16 -14 6 0.0
C -0.0517 -0.0726 0.0391 -0.0517 -0.0726 0.0391 -4 24 -15 0.0
C -0.1615 -0.0468 -0.0607 -0.1615 -0.0468 -0.0607 -14 6 36 0.0
C -0.1674 -0.1020 -0.1817 -0.1674 -0.1020 -0.1817 2 -8 -13 0.0
C -0.1159 -0.1298 0.1652 -0.1159 -0.1298 0.1652 8 5 163 0.0
C -0.1408 -0.2782 0.1659 -0.1408 -0.2782 0.1659 2534 1690 5064 0.0
O -0.1465 -0.0581 0.2579 -0.1465 -0.0581 0.2579 18 16 -40 0.0
N 0.1940 0.0058 -0.0995 0.1940 0.0058 -0.0995 -3 0 -25 0.0
O 0.2768 -0.0390 -0.0218 0.2768 -0.0390 -0.0218 -2 0 0 0.0
O 0.1799 -0.0295 -0.2156 0.1799 -0.0295 -0.2156 6 -2 22 0.0
H 0.0932 0.3636 -0.1505 0.0932 0.3636 -0.1505 -10 2 -3 0.0
H 0.2231 0.4366 -0.0412 0.2231 0.4366 -0.0412 0 6 1 0.0
H 0.2541 0.2195 0.0682 0.2541 0.2195 0.0682 0 2 -1 0.0
H 0.0337 0.1330 -0.1302 0.0337 0.1330 -0.1302 1 -1 3 0.0
H 0.0969 0.0350 0.1527 0.0969 0.0350 0.1527 -7 4 -5 0.0
H -0.0431 0.1311 0.1088 -0.0431 0.1311 0.1088 -7 6 4 0.0
H 0.0155 -0.1483 -0.0021 0.0155 -0.1483 -0.0021 9 -5 -4 0.0
H -0.2389 0.0222 -0.0283 -0.2389 0.0222 -0.0283 9 -7 -4 0.0
H -0.0903 -0.1695 -0.2163 -0.0903 -0.1695 -0.2163 4 -8 -5 0.0
H -0.2485 -0.0797 -0.2495 -0.2485 -0.0797 -0.2495 -4 5 -5 0.0
H -0.0449 -0.3298 0.1736 -0.0449 -0.3298 0.1736 23 39 92 0.0
H -0.2035 -0.3052 0.2501 -0.2035 -0.3052 0.2501 52 27 74 0.0
H -0.1813 -0.3055 0.0834 -0.1868 -0.3091 0.0722 -2637 -1775 -5344 40.4

Sum of the work: 40.4 kJ/mol. Energy above the relaxed shape: 35.9 kJ/mol

O/C=C/C=C\C=C\F

15
positions, relaxed positions, forces, work
O -0.3443 -0.0528 0.1226 -0.3469 -0.0485 0.1200 -2699 -716 -3026 5.9
C -0.2664 -0.0440 0.0114 -0.2597 -0.0458 0.0162 4414 255 3472 22.9
C -0.1281 -0.0261 0.0307 -0.1283 -0.0210 0.0240 -2735 -710 -5347 16.4
C -0.0403 -0.0276 -0.0928 -0.0439 -0.0211 -0.0936 -4996 -533 -415 7.4
C 0.0862 -0.0020 -0.0950 0.0886 0.0031 -0.0970 3766 809 -790 7.4
C 0.1762 0.0343 0.0117 0.1714 0.0343 0.0177 -3746 -304 3637 19.9
C 0.3021 0.0618 0.0010 0.3020 0.0576 0.0056 1314 446 2198 4.1
F 0.3835 0.0920 0.1072 0.3779 0.0870 0.1124 -882 -163 -643 1.2
H -0.3030 -0.0294 0.2005 -0.2992 -0.0303 0.2014 1654 743 1999 3.7
H -0.3096 -0.0696 -0.0803 -0.3093 -0.0665 -0.0776 -771 -161 -906 -1.6
H -0.0878 -0.0045 0.1220 -0.0845 -0.0009 0.1210 822 375 2205 0.9
H -0.0959 -0.0450 -0.1972 -0.0935 -0.0428 -0.1875 1211 231 2466 13.7
H 0.1397 -0.0012 -0.1876 0.1386 -0.0006 -0.1930 -114 -187 -791 2.1
H 0.1250 0.0403 0.1167 0.1282 0.0399 0.1166 1308 -79 -1758 2.2
H 0.3544 0.0613 -0.0860 0.3585 0.0557 -0.0864 1453 -7 -2299 3.5

Sum of the work: 109.6 kJ/mol. Energy above the relaxed shape: 111.9 kJ/mol